**Vibrations, calculated (isolated molecules, harmonic)**

**CN[C@@H]1CS[C@H](NC(=O)Nc2c[nH]nc2Br)C1, C9H14BrN5OS**

Vibrational wavenumbers, cm⁻¹: 11, 22, 33, 68, 70, 79, 101, 126, 142, 206, 209, 220, 248, 265, 300, 337, 350, 377, 403, 441, 448, 455, 489, 512, 527, 539, 651, 671, 680, 761, 764, 782, 810, 813, 833, 889, 904, 948, 981, 1025, 1042, 1057, 1072, 1085, 1104, 1128, 1144, 1175, 1184, 1208, 1222, 1231, 1239, 1247, 1292, 1299, 1332, 1367, 1372, 1395, 1401, 1407, 1462, 1485, 1487, 1489, 1504, 1506, 1526, 1539, 1581, 1651, 1761, 2939, 2977, 3039, 3064, 3086, 3094, 3128, 3132, 3132, 3310, 3526, 3600, 3623, 3692
Zero-point energy: 644.9 kJ/mol
Entropy at 298.15 K (vibrations below 60 cm^-1 counted as 60): 573.6 J/(mol K)
Rotational constants (GHz): 0.785, 0.106, 0.099

**CN[C@@H]1CS[C@@H]2[C@@H](CCC[C@H]2NC(=O)C2CCCC2)C1, C16H28N2OS**

Vibrational wavenumbers, cm⁻¹: 18, 27, 45, 57, 63, 76, 96, 132, 133, 165, 186, 210, 239, 249, 271, 299, 306, 332, 346, 370, 375, 398, 423, 435, 471, 492, 507, 518, 540, 600, 644, 649, 686, 729, 758, 764, 774, 819, 837, 854, 869, 871, 883, 887, 917, 924, 932, 934, 948, 956, 969, 998, 1016, 1026, 1035, 1059, 1070, 1080, 1083, 1093, 1112, 1124, 1130, 1134, 1155, 1162, 1176, 1193, 1195, 1208, 1232, 1241, 1253, 1264, 1272, 1277, 1295, 1302, 1305, 1314, 1321, 1325, 1328, 1346, 1349, 1352, 1356, 1363, 1364, 1370, 1374, 1381, 1390, 1407, 1415, 1454, 1470, 1487, 1489, 1494, 1496, 1498, 1501, 1504, 1506, 1507, 1520, 1530, 1533, 1737, 2980, 3017, 3017, 3021, 3022, 3022, 3035, 3036, 3037, 3040, 3043, 3045, 3052, 3058, 3071, 3074, 3085, 3091, 3098, 3100, 3106, 3109, 3110, 3112, 3121, 3124, 3508, 3585
Zero-point energy: 1134.5 kJ/mol
Entropy at 298.15 K (vibrations below 60 cm^-1 counted as 60): 604.6 J/(mol K)
Rotational constants (GHz): 0.457, 0.213, 0.166

**CN[C@@H]1CS[C@@H]2CCC[C@H]2C1, C9H17NS**

Vibrational wavenumbers, cm⁻¹: 37, 56, 108, 144, 150, 202, 262, 298, 317, 333, 364, 414, 434, 512, 564, 640, 744, 753, 798, 802, 854, 880, 895, 919, 948, 971, 1011, 1015, 1030, 1085, 1093, 1106, 1127, 1145, 1156, 1174, 1177, 1215, 1228, 1248, 1254, 1270, 1280, 1300, 1314, 1328, 1338, 1346, 1363, 1383, 1390, 1404, 1462, 1483, 1491, 1493, 1497, 1502, 1507, 1521, 1526, 2941, 2976, 3010, 3018, 3024, 3043, 3054, 3059, 3067, 3068, 3084, 3091, 3105, 3118, 3120, 3128, 3522
Zero-point energy: 664.5 kJ/mol
Entropy at 298.15 K (vibrations below 60 cm^-1 counted as 60): 438.5 J/(mol K)
Rotational constants (GHz): 1.828, 0.620, 0.492

**CN[C@@H]1CS[C@H]2CCC[C@@H]2C1, C9H17NS**

Vibrational wavenumbers, cm⁻¹: 62, 79, 103, 161, 172, 205, 264, 287, 320, 334, 362, 414, 432, 515, 562, 632, 751, 764, 794, 810, 848, 880, 906, 917, 946, 971, 1004, 1025, 1033, 1075, 1094, 1112, 1131, 1139, 1149, 1175, 1178, 1216, 1224, 1254, 1263, 1264, 1277, 1292, 1308, 1325, 1330, 1344, 1360, 1379, 1388, 1410, 1461, 1467, 1491, 1493, 1496, 1501, 1507, 1521, 1528, 2938, 2972, 2999, 3008, 3014, 3040, 3046, 3051, 3056, 3068, 3083, 3093, 3106, 3113, 3122, 3127, 3525
Zero-point energy: 664.3 kJ/mol
Entropy at 298.15 K (vibrations below 60 cm^-1 counted as 60): 434.6 J/(mol K)
Rotational constants (GHz): 1.873, 0.611, 0.482